## Calculated electron affinities of radicals (isolated molecules, 298.15 K, ±0.5 kcal/mol)

radical: anion | electron affinity (kcal/mol)
- O=C(OCCO)[C](O)F: O=C(OCCO)[C-](O)F | 41.7
- [NH]c1ccc2ccc(C(N)=O)nc2c1: [NH-]c1ccc2ccc(C(N)=O)nc2c1 | 54.8
- [O]C(F)C(=O)OCCO: O=C(OCCO)C([O-])F | 83.8